Conformers (computed, isolated molecules, atoms numbered as in the SMILES, hydrogens last, machine-learned potential, ±0.1 kcal/mol):

O/N=C/[C@H]1O[C@H](Br)[C@@H]1NO

| conformer | shape | relative energy (kcal/mol) |
| --- | --- | --- |
| 1 | H11-O1-N2-C3 180°; N2-C3-C4-O5 -111°; C6-C8-N9-O10 79°; C8-N9-O10-H17 124° | 0.00 |
| 2 | H11-O1-N2-C3 -180°; N2-C3-C4-O5 -120°; C6-C8-N9-O10 -79°; C8-N9-O10-H17 104° | 0.43 |
| 3 | H11-O1-N2-C3 -179°; N2-C3-C4-O5 -124°; C6-C8-N9-O10 78°; C8-N9-O10-H17 -112° | 1.22 |

17
O/N=C/[C@H]1O[C@H](Br)[C@@H]1NO conformer 1, 0.00 kcal/mol
O -2.444 -2.553 -0.854
N -1.561 -1.490 -0.674
C -1.026 -1.535 0.479
C -0.057 -0.476 0.860
O 1.303 -1.000 0.980
C 1.831 0.112 0.308
Br 2.615 1.418 1.552
C 0.427 0.524 -0.191
N -0.093 1.852 -0.093
O 0.491 2.617 -1.160
H -2.776 -2.405 -1.742
H -1.262 -2.328 1.183
H -0.346 0.001 1.801
H 2.631 -0.135 -0.379
H 0.260 0.150 -1.197
H 0.288 2.287 0.744
H -0.280 2.959 -1.617

17
O/N=C/[C@H]1O[C@H](Br)[C@@H]1NO conformer 2, 0.43 kcal/mol
O 0.837 -3.474 0.585
N 0.446 -2.213 0.135
C 0.497 -1.358 1.076
C 0.082 0.040 0.791
O 1.172 0.987 1.022
C 0.954 1.616 -0.212
Br 0.140 3.396 -0.037
C 0.003 0.502 -0.673
N -1.239 0.824 -1.317
O -2.220 1.224 -0.357
H 0.763 -4.014 -0.205
H 0.822 -1.634 2.076
H -0.788 0.328 1.379
H 1.868 1.807 -0.762
H 0.536 -0.185 -1.328
H -1.631 -0.023 -1.707
H -2.242 2.179 -0.466

17
O/N=C/[C@H]1O[C@H](Br)[C@@H]1NO conformer 3, 1.22 kcal/mol
O 0.152 2.215 -2.910
N 0.298 1.384 -1.801
C -0.764 1.369 -1.101
C -0.776 0.568 0.149
O -1.857 -0.411 0.163
C -0.991 -1.403 0.665
Br -1.256 -1.732 2.576
C 0.243 -0.558 0.330
N 1.233 -0.348 1.353
O 2.013 -1.551 1.420
H 0.996 2.124 -3.358
H -1.644 1.940 -1.384
H -0.853 1.208 1.031
H -1.129 -2.368 0.193
H 0.666 -0.884 -0.621
H 1.894 0.342 1.010
H 1.775 -1.895 2.285

O/N=C/[C@H]1O[C@@H](Br)[C@H]1NO

| conformer | shape | relative energy (kcal/mol) |
| --- | --- | --- |
| 1 | H11-O1-N2-C3 180°; N2-C3-C4-O5 129°; C6-C8-N9-O10 -79°; C8-N9-O10-H17 -127° | 0.00 |
| 2 | H11-O1-N2-C3 179°; N2-C3-C4-O5 127°; C6-C8-N9-O10 167°; C8-N9-O10-H17 125° | 1.11 |
| 3 | H11-O1-N2-C3 178°; N2-C3-C4-O5 130°; C6-C8-N9-O10 -170°; C8-N9-O10-H17 -122° | 1.17 |
| 4 | H11-O1-N2-C3 -179°; N2-C3-C4-O5 -112°; C6-C8-N9-O10 -68°; C8-N9-O10-H17 -126° | 2.09 |
| 5 | H11-O1-N2-C3 -178°; N2-C3-C4-O5 -31°; C6-C8-N9-O10 163°; C8-N9-O10-H17 128° | 2.67 |

17
O/N=C/[C@H]1O[C@@H](Br)[C@H]1NO conformer 1, 0.00 kcal/mol
O 1.903 0.512 -3.015
N 2.016 0.212 -1.661
C 0.961 0.549 -1.032
C 0.925 0.282 0.430
O 0.540 1.468 1.191
C -0.724 0.945 1.495
Br -2.157 1.767 0.426
C -0.309 -0.454 0.992
N -1.082 -1.235 0.076
O -2.146 -1.837 0.831
H 2.747 0.222 -3.368
H 0.123 1.027 -1.532
H 1.889 -0.099 0.755
H -1.027 1.105 2.523
H -0.039 -1.085 1.835
H -1.569 -0.609 -0.560
H -2.052 -2.768 0.616

17
O/N=C/[C@H]1O[C@@H](Br)[C@H]1NO conformer 2, 1.11 kcal/mol
O -1.302 -1.595 2.756
N -0.869 -1.774 1.446
C -0.851 -0.667 0.817
C -0.393 -0.692 -0.594
O -1.364 -0.064 -1.494
C -0.555 1.061 -1.685
Br -1.219 2.637 -0.697
C 0.646 0.373 -1.035
N 1.446 1.121 -0.108
O 2.280 0.163 0.563
H -1.279 -2.487 3.111
H -1.168 0.261 1.287
H -0.185 -1.714 -0.899
H -0.505 1.400 -2.712
H 1.301 -0.040 -1.799
H 0.856 1.502 0.624
H 3.162 0.513 0.418

17
O/N=C/[C@H]1O[C@@H](Br)[C@H]1NO conformer 3, 1.17 kcal/mol
O -1.235 -2.314 -2.238
N -1.410 -1.762 -0.969
C -0.337 -1.210 -0.562
C -0.371 -0.552 0.767
O 0.740 -0.981 1.616
C 1.357 0.275 1.550
Br 3.039 0.254 0.537
C 0.161 0.895 0.821
N 0.410 1.525 -0.453
O -0.797 2.225 -0.794
H -2.089 -2.717 -2.412
H 0.573 -1.203 -1.154
H -1.324 -0.730 1.257
H 1.641 0.667 2.520
H -0.429 1.531 1.484
H 1.102 2.257 -0.326
H -1.030 1.840 -1.642

17
O/N=C/[C@H]1O[C@@H](Br)[C@H]1NO conformer 4, 2.09 kcal/mol
O 2.727 1.834 0.272
N 1.675 0.971 -0.026
C 1.480 0.152 0.927
C 0.395 -0.869 0.867
O -0.641 -0.560 1.849
C -1.562 -0.196 0.847
Br -1.772 1.740 0.665
C -0.679 -0.842 -0.239
N -0.406 -0.256 -1.514
O -1.654 -0.284 -2.230
H 2.763 2.401 -0.502
H 2.084 0.191 1.830
H 0.810 -1.855 1.072
H -2.563 -0.569 1.032
H -1.044 -1.853 -0.410
H -0.195 0.729 -1.395
H -1.417 -0.734 -3.044